Computed bonds broken and formed (gas phase, 298.15 K, bond dissociation enthalpies in kJ/mol, machine-learned potential, ±3 kJ/mol)

COC(=O)COc1cccc(-c2ccccc2)c1 + N (ammonia) -> COC(N)=O + COc1cccc(-c2ccccc2)c1
Broken: C-C in COC(=O)COc1cccc(-c2ccccc2)c1 370.7, N-H in N (ammonia) 448.6
Formed: C-N in COC(N)=O 435.9, C-H in COc1cccc(-c2ccccc2)c1 408.3
ΔH = 819.3 - 844.2 = -24.9 kJ/mol